# Calculated conformers of CNc1nnc(F)o1 (isolated molecules, atoms numbered as in the SMILES, hydrogens last, machine-learned potential, ±0.4 kJ/mol)

| conformer | shape | ΔE (kJ/mol) |
| --- | --- | --- |
| 1 | C1-N2-C3-N4 -12° | 0.0 |
| 2 | C1-N2-C3-N4 -146° | 4.9 |